A relaxed molecule, calculated positions (Å). Atoms in the order of the SMILES, hydrogens last

**NCC(=O)OCCCO**

atom,x (Å),y (Å),z (Å)
N1,-0.865,0.931,-3.550
C2,-0.611,1.076,-2.136
C3,-0.003,-0.138,-1.463
O4,0.270,-1.174,-2.008
O5,0.202,0.090,-0.151
C6,0.790,-1.010,0.580
C7,1.019,-0.561,2.004
C8,-0.255,-0.171,2.737
O9,-0.762,1.090,2.341
H10,-0.007,0.693,-4.029
H11,-1.489,0.151,-3.706
H12,0.059,1.919,-1.961
H13,-1.539,1.315,-1.616
H14,0.104,-1.856,0.533
H15,1.717,-1.297,0.087
H16,1.716,0.277,2.026
H17,1.490,-1.394,2.530
H18,-0.057,-0.090,3.804
H19,-1.011,-0.954,2.599
H20,-0.765,1.107,1.381